# Geometry (calculated, gas phase, Å, at the energy minimum)

## CS(=O)(=O)[C@@H]1CC[C@@H](C#N)[C@H](Cl)C1, C8H12ClNO2S

Rotational constants (GHz): 1.227, 0.350, 0.294

25
CS(=O)(=O)[C@@H]1CC[C@@H](C#N)[C@H](Cl)C1 C8H12ClNO2S
C 0.6689 0.9748 3.1517
S -0.3880 1.5080 1.8402
O -0.1160 2.8953 1.5987
O -1.7234 1.0768 2.1394
C 0.1752 0.6015 0.4030
C -0.6105 1.1132 -0.8030
C -0.1816 0.3711 -2.0609
C -0.3565 -1.1462 -1.8993
C 0.0772 -1.8307 -3.1195
N 0.4452 -2.3226 -4.0987
C 0.4274 -1.6356 -0.6823
Cl 0.1856 -3.3884 -0.4516
C -0.0042 -0.9031 0.5784
H 0.4855 -0.0715 3.3752
H 0.3955 1.5930 4.0037
H 1.7046 1.1559 2.8771
H 1.2320 0.8617 0.2942
H -0.4505 2.1830 -0.9220
H -1.6761 0.9571 -0.6196
H 0.8664 0.5825 -2.2854
H -0.7648 0.7075 -2.9167
H -1.4121 -1.3786 -1.7379
H 1.4939 -1.5023 -0.8614
H -1.0543 -1.1197 0.7816
H 0.5809 -1.2827 1.4151

## CS(=O)(=O)[C@@H]1CC[C@H](C#N)[C@@H](Cl)C1, C8H12ClNO2S

Rotational constants (GHz): 0.903, 0.459, 0.375

25
CS(=O)(=O)[C@@H]1CC[C@H](C#N)[C@@H](Cl)C1 C8H12ClNO2S
C 1.7610 0.7755 -2.1554
S 1.2909 -0.8964 -1.8240
O 2.4673 -1.6050 -1.4097
O 0.5226 -1.3616 -2.9421
C 0.1893 -0.8245 -0.4204
C -1.0716 -0.0165 -0.7118
C -2.0152 -0.0718 0.4855
C -1.3250 0.4204 1.7644
C -0.9897 1.8449 1.6441
N -0.6918 2.9550 1.5132
C -0.0266 -0.3544 2.0400
Cl -0.4514 -2.0331 2.4975
C 0.9065 -0.3482 0.8375
H 2.4470 0.7063 -2.9966
H 0.8883 1.3588 -2.4330
H 2.2713 1.1976 -1.2947
H -0.0699 -1.8824 -0.3102
H -1.5624 -0.4080 -1.6008
H -0.8076 1.0256 -0.9097
H -2.9015 0.5322 0.2978
H -2.3427 -1.0969 0.6571
H -1.9915 0.3054 2.6189
H 0.4779 0.0619 2.9075
H 1.7775 -0.9678 1.0383
H 1.2473 0.6828 0.7065

## CS(=O)(=O)[C@@H]1CC[C@H](C#N)[C@H](Cl)C1, C8H12ClNO2S

Rotational constants (GHz): 1.040, 0.401, 0.358

25
CS(=O)(=O)[C@@H]1CC[C@H](C#N)[C@H](Cl)C1 C8H12ClNO2S
C -2.4562 1.2785 -0.7716
S -1.0260 1.2314 -1.8087
O -1.3480 0.4486 -2.9665
O -0.5461 2.5748 -1.9558
C 0.2105 0.3258 -0.8875
C -0.1788 -1.1317 -0.6644
C 0.9476 -1.8679 0.0541
C 1.3109 -1.1777 1.3794
C 0.1666 -1.2353 2.2968
N -0.7782 -1.2809 2.9620
C 1.7052 0.2744 1.0968
Cl 2.1787 1.0991 2.6048
C 0.5881 1.0408 0.4091
H -3.2007 1.8162 -1.3548
H -2.8011 0.2693 -0.5672
H -2.2347 1.8221 0.1417
H 1.0529 0.3735 -1.5868
H -0.3961 -1.6047 -1.6198
H -1.0833 -1.1866 -0.0536
H 1.8415 -1.8872 -0.5725
H 0.6619 -2.9004 0.2487
H 2.1482 -1.6875 1.8555
H 2.5964 0.2622 0.4707
H 0.9070 2.0598 0.2013
H -0.2662 1.0837 1.0883

## C=C[C@@H](SC)[S@](C)=O, C5H10OS2

Rotational constants (GHz): 1.543, 1.359, 0.918

18
C=C[C@@H](SC)[S@](C)=O C5H10OS2
C 0.2050 2.6948 -0.7463
C -0.4091 1.6314 -0.2290
C 0.3100 0.3864 0.1747
S -0.4810 -0.3724 1.5998
C 0.8827 -1.3512 2.2624
S 0.4580 -0.7384 -1.2912
C -1.2912 -0.9796 -1.5963
O 0.9691 -2.0393 -0.7988
H -0.3523 3.5695 -1.0469
H 1.2788 2.7166 -0.8756
H -1.4861 1.6311 -0.1075
H 1.3525 0.6011 0.4158
H 1.7222 -0.7027 2.5041
H 1.1767 -2.1185 1.5557
H 0.5085 -1.8017 3.1788
H -1.3466 -1.7293 -2.3812
H -1.7560 -1.3489 -0.6837
H -1.7414 -0.0489 -1.9346

## CO/C(C)=N\Cc1ccc([N+](=O)[O-])cc1, C10H12N2O3

Rotational constants (GHz): 2.296, 0.204, 0.188

27
CO/C(C)=N\Cc1ccc([N+](=O)[O-])cc1 C10H12N2O3
C 2.9578 2.5762 -2.2758
O 2.1570 1.6416 -1.5619
C 0.8211 1.8708 -1.4377
C 0.2270 3.0693 -2.1060
N 0.0987 1.0731 -0.7692
C 0.7649 -0.0590 -0.1523
C -0.1927 -0.9072 0.6452
C 0.3165 -1.8218 1.5692
C -0.5257 -2.6486 2.2963
C -1.8925 -2.5456 2.0837
N -2.7943 -3.4171 2.8433
O -3.9949 -3.3120 2.6376
O -2.2927 -4.2002 3.6376
C -2.4314 -1.6455 1.1791
C -1.5709 -0.8244 0.4612
H 2.9596 3.5495 -1.7879
H 3.9629 2.1687 -2.2650
H 2.6249 2.6821 -3.3066
H 0.3699 3.0307 -3.1853
H -0.8343 3.0824 -1.8865
H 0.6798 3.9910 -1.7429
H 1.5783 0.2754 0.4979
H 1.2338 -0.6840 -0.9196
H 1.3859 -1.8854 1.7243
H -0.1476 -3.3576 3.0153
H -3.5009 -1.5974 1.0486
H -1.9602 -0.1049 -0.2426

## CC(=O)CC(=N)O, C4H7NO2

Rotational constants (GHz): 5.412, 1.785, 1.412

14
CC(=O)CC(=N)O C4H7NO2
C 0.9705 1.9591 0.2443
C 0.4385 0.7395 -0.4442
O 0.8217 0.4089 -1.5513
C -0.6300 -0.0448 0.2871
C -0.6176 -1.5366 0.0590
N -0.8995 -2.3111 1.0188
O -0.3545 -1.9571 -1.1941
H 1.6127 2.5200 -0.4263
H 1.5324 1.6479 1.1258
H 0.1458 2.5801 0.5939
H -0.5976 0.1408 1.3567
H -1.5852 0.3460 -0.0801
H -0.8820 -3.2764 0.6951
H 0.0450 -1.2164 -1.6846